**Calculated conformers (isolated molecules, atoms numbered as in the SMILES, hydrogens last, from a machine-learned potential, ±0.4 kJ/mol)**

O=CC(=O)CCC(=O)CO:

{"conformer": "1", "shape": "O1-C2-C3-O4 -176°; C2-C3-C5-C6 178°; C3-C5-C6-C7 -65°; C5-C6-C7-O8 -26°; C6-C7-C9-O10 173°; hydrogen bond O10-H···O8 2.05 Å", "relative_energy_kj_per_mol": 0.0}
{"conformer": "2", "shape": "O1-C2-C3-O4 180°; C2-C3-C5-C6 -179°; C3-C5-C6-C7 179°; C5-C6-C7-O8 0°; C6-C7-C9-O10 179°; hydrogen bond O10-H···O8 2.03 Å", "relative_energy_kj_per_mol": 6.1}
{"conformer": "3", "shape": "O1-C2-C3-O4 156°; C2-C3-C5-C6 -42°; C3-C5-C6-C7 -48°; C5-C6-C7-O8 26°; C6-C7-C9-O10 -174°; hydrogen bond O10-H···O8 2.05 Å", "relative_energy_kj_per_mol": 6.4}

O=CC(=O)CCC(=O)c1ccc(C(F)(F)F)cc1:

{"conformer": "1", "shape": "O1-C2-C3-O4 171°; C2-C3-C5-C6 -144°; C3-C5-C6-C7 62°; C5-C6-C7-O8 -4°; C6-C7-C9-C10 1°", "relative_energy_kj_per_mol": 0.0}
{"conformer": "2", "shape": "O1-C2-C3-O4 -171°; C2-C3-C5-C6 145°; C3-C5-C6-C7 -62°; C5-C6-C7-O8 4°; C6-C7-C9-C10 -1°", "relative_energy_kj_per_mol": 0.2}
{"conformer": "3", "shape": "O1-C2-C3-O4 -172°; C2-C3-C5-C6 161°; C3-C5-C6-C7 -65°; C5-C6-C7-O8 -3°; C6-C7-C9-C10 -179°", "relative_energy_kj_per_mol": 0.3}
{"conformer": "4", "shape": "O1-C2-C3-O4 -179°; C2-C3-C5-C6 -180°; C3-C5-C6-C7 -180°; C5-C6-C7-O8 0°; C6-C7-C9-C10 180°", "relative_energy_kj_per_mol": 5.2}
{"conformer": "5", "shape": "O1-C2-C3-O4 154°; C2-C3-C5-C6 -38°; C3-C5-C6-C7 -47°; C5-C6-C7-O8 14°; C6-C7-C9-C10 174°", "relative_energy_kj_per_mol": 5.8}

O=CC(=O)CCC(=O)c1ccc(Cl)cc1:

{"conformer": "1", "shape": "O1-C2-C3-O4 168°; C2-C3-C5-C6 -138°; C3-C5-C6-C7 61°; C5-C6-C7-O8 -5°; C6-C7-C9-C10 -178°", "relative_energy_kj_per_mol": 0.0}
{"conformer": "2", "shape": "O1-C2-C3-O4 -173°; C2-C3-C5-C6 160°; C3-C5-C6-C7 -65°; C5-C6-C7-O8 -3°; C6-C7-C9-C10 1°", "relative_energy_kj_per_mol": 0.5}
{"conformer": "3", "shape": "O1-C2-C3-O4 178°; C2-C3-C5-C6 -180°; C3-C5-C6-C7 180°; C5-C6-C7-O8 0°; C6-C7-C9-C10 180°", "relative_energy_kj_per_mol": 5.4}

O=CCCC(=O)Br:

{"conformer": "1", "shape": "O1-C2-C3-C4 -6°; C2-C3-C4-C5 -71°; C3-C4-C5-O6 -8°", "relative_energy_kj_per_mol": 0.0}
{"conformer": "2", "shape": "O1-C2-C3-C4 0°; C2-C3-C4-C5 180°; C3-C4-C5-O6 1°", "relative_energy_kj_per_mol": 1.9}
{"conformer": "3", "shape": "O1-C2-C3-C4 2°; C2-C3-C4-C5 -57°; C3-C4-C5-O6 140°", "relative_energy_kj_per_mol": 4.7}
{"conformer": "4", "shape": "O1-C2-C3-C4 -117°; C2-C3-C4-C5 -173°; C3-C4-C5-O6 3°", "relative_energy_kj_per_mol": 10.1}
{"conformer": "5", "shape": "O1-C2-C3-C4 -98°; C2-C3-C4-C5 -69°; C3-C4-C5-O6 0°", "relative_energy_kj_per_mol": 10.4}

O=CCCC(=O)S:

{"conformer": "1", "shape": "O1-C2-C3-C4 6°; C2-C3-C4-C5 69°; C3-C4-C5-O6 17°; C4-C5-S7-H13 -177°", "relative_energy_kj_per_mol": 0.0}
{"conformer": "2", "shape": "O1-C2-C3-C4 0°; C2-C3-C4-C5 -180°; C3-C4-C5-O6 -1°; C4-C5-S7-H13 180°", "relative_energy_kj_per_mol": 2.3}
{"conformer": "3", "shape": "O1-C2-C3-C4 9°; C2-C3-C4-C5 71°; C3-C4-C5-O6 10°; C4-C5-S7-H13 2°", "relative_energy_kj_per_mol": 3.9}
{"conformer": "4", "shape": "O1-C2-C3-C4 0°; C2-C3-C4-C5 179°; C3-C4-C5-O6 0°; C4-C5-S7-H13 0°", "relative_energy_kj_per_mol": 5.0}
{"conformer": "5", "shape": "O1-C2-C3-C4 3°; C2-C3-C4-C5 64°; C3-C4-C5-O6 -148°; C4-C5-S7-H13 177°", "relative_energy_kj_per_mol": 8.7}

O=CCCC(=O)c1ccc(Cl)cc1:

{"conformer": "1", "shape": "O1-C2-C3-C4 -11°; C2-C3-C4-C5 -71°; C3-C4-C5-O6 -7°; C4-C5-C7-C8 1°", "relative_energy_kj_per_mol": 0.0}
{"conformer": "2", "shape": "O1-C2-C3-C4 0°; C2-C3-C4-C5 180°; C3-C4-C5-O6 0°; C4-C5-C7-C8 -180°", "relative_energy_kj_per_mol": 1.4}